Conformers (calculated, isolated molecules, atoms numbered as in the SMILES, hydrogens last, from a machine-learned potential, ±0.4 kJ/mol)

C=C[C@@H](OC(C)=O)S/C=C/SC

conformer: shape, ΔE (kJ/mol)
- 1: C1-C2-C3-O4 134°; C2-C3-O4-C5 -145°; C3-O4-C5-C6 -173°; C2-C3-S8-C9 -173°; C3-S8-C9-C10 107°, 0.0
- 2: C1-C2-C3-O4 -5°; C2-C3-O4-C5 -153°; C3-O4-C5-C6 -175°; C2-C3-S8-C9 -56°; C3-S8-C9-C10 -140°, 8.6
- 3: C1-C2-C3-O4 -1°; C2-C3-O4-C5 -152°; C3-O4-C5-C6 -175°; C2-C3-S8-C9 -52°; C3-S8-C9-C10 144°, 9.5
- 4: C1-C2-C3-O4 133°; C2-C3-O4-C5 -145°; C3-O4-C5-C6 -173°; C2-C3-S8-C9 -171°; C3-S8-C9-C10 103°, 11.9
- 5: C1-C2-C3-O4 132°; C2-C3-O4-C5 -144°; C3-O4-C5-C6 -174°; C2-C3-S8-C9 -172°; C3-S8-C9-C10 113°, 12.7

C=C[C@@H](OC(C)=O)S/C=C\SC

- 1: C1-C2-C3-O4 -1°; C2-C3-O4-C5 -153°; C3-O4-C5-C6 -174°; C2-C3-S8-C9 -57°; C3-S8-C9-C10 -175°, 0.0
- 2: C1-C2-C3-O4 130°; C2-C3-O4-C5 -156°; C3-O4-C5-C6 -173°; C2-C3-S8-C9 -53°; C3-S8-C9-C10 -107°, 0.2
- 3: C1-C2-C3-O4 122°; C2-C3-O4-C5 -150°; C3-O4-C5-C6 -176°; C2-C3-S8-C9 -59°; C3-S8-C9-C10 144°, 0.6
- 4: C1-C2-C3-O4 -5°; C2-C3-O4-C5 -130°; C3-O4-C5-C6 -180°; C2-C3-S8-C9 161°; C3-S8-C9-C10 -73°, 0.7
- 5: C1-C2-C3-O4 113°; C2-C3-O4-C5 -90°; C3-O4-C5-C6 177°; C2-C3-S8-C9 -62°; C3-S8-C9-C10 140°, 1.8

C=C[C@@H](OC(F)(F)F)S/C=C/Cl

- 1: C1-C2-C3-O4 0°; C2-C3-O4-C5 -138°; C3-O4-C5-F6 -178°; C2-C3-S9-C10 -54°; C3-S9-C10-C11 134°, 0.0
- 2: C1-C2-C3-O4 -8°; C2-C3-O4-C5 -105°; C3-O4-C5-F6 -65°; C2-C3-S9-C10 169°; C3-S9-C10-C11 -131°, 1.4
- 3: C1-C2-C3-O4 128°; C2-C3-O4-C5 -101°; C3-O4-C5-F6 -63°; C2-C3-S9-C10 180°; C3-S9-C10-C11 -130°, 2.9
- 4: C1-C2-C3-O4 124°; C2-C3-O4-C5 -133°; C3-O4-C5-F6 62°; C2-C3-S9-C10 -60°; C3-S9-C10-C11 130°, 4.2
- 5: C1-C2-C3-O4 136°; C2-C3-O4-C5 -133°; C3-O4-C5-F6 -179°; C2-C3-S9-C10 75°; C3-S9-C10-C11 -119°, 8.0

C=C[C@@H](OC(F)(F)F)S/C=C\Cl

- 1: C1-C2-C3-O4 1°; C2-C3-O4-C5 -138°; C3-O4-C5-F6 -58°; C2-C3-S9-C10 -58°; C3-S9-C10-C11 176°, 0.0
- 2: C1-C2-C3-O4 -7°; C2-C3-O4-C5 -104°; C3-O4-C5-F6 177°; C2-C3-S9-C10 167°; C3-S9-C10-C11 -170°, 2.0
- 3: C1-C2-C3-O4 -139°; C2-C3-O4-C5 -135°; C3-O4-C5-F6 63°; C2-C3-S9-C10 -62°; C3-S9-C10-C11 171°, 4.2
- 4: C1-C2-C3-O4 122°; C2-C3-O4-C5 -134°; C3-O4-C5-F6 -58°; C2-C3-S9-C10 -63°; C3-S9-C10-C11 160°, 6.6
- 5: C1-C2-C3-O4 -7°; C2-C3-O4-C5 -107°; C3-O4-C5-F6 -63°; C2-C3-S9-C10 168°; C3-S9-C10-C11 -65°, 9.0

C=C[C@@H](OC(F)(F)F)S/C=C/c1ccc(N)cc1

- 1: C1-C2-C3-O4 -4°; C2-C3-O4-C5 -138°; C3-O4-C5-F6 -178°; C2-C3-S9-C10 -57°; C3-S9-C10-C11 -135°, 0.0
- 2: C1-C2-C3-O4 -4°; C2-C3-O4-C5 -136°; C3-O4-C5-F6 62°; C2-C3-S9-C10 -55°; C3-S9-C10-C11 -131°, 0.0
- 3: C1-C2-C3-O4 -3°; C2-C3-O4-C5 -137°; C3-O4-C5-F6 62°; C2-C3-S9-C10 -56°; C3-S9-C10-C11 -136°, 0.0
- 4: C1-C2-C3-O4 -4°; C2-C3-O4-C5 -111°; C3-O4-C5-F6 59°; C2-C3-S9-C10 168°; C3-S9-C10-C11 130°, 1.3
- 5: C1-C2-C3-O4 125°; C2-C3-O4-C5 -103°; C3-O4-C5-F6 177°; C2-C3-S9-C10 176°; C3-S9-C10-C11 -136°, 2.6

C=C[C@@H](OC)S/C=C\Br

- 1: C1-C2-C3-O4 -2°; C2-C3-O4-C5 -168°; C2-C3-S6-C7 -62°; C3-S6-C7-C8 178°, 0.0
- 2: C1-C2-C3-O4 125°; C2-C3-O4-C5 -169°; C2-C3-S6-C7 -69°; C3-S6-C7-C8 170°, 6.8
- 3: C1-C2-C3-O4 -138°; C2-C3-O4-C5 60°; C2-C3-S6-C7 175°; C3-S6-C7-C8 -174°, 9.7
- 4: C1-C2-C3-O4 14°; C2-C3-O4-C5 72°; C2-C3-S6-C7 174°; C3-S6-C7-C8 -177°, 11.0
- 5: C1-C2-C3-O4 111°; C2-C3-O4-C5 55°; C2-C3-S6-C7 179°; C3-S6-C7-C8 -176°, 11.1